## Calculated isomers (isolated molecules, 298.15 K)

### C9H9ClO2 (±0.5 kcal/mol)

| isomer | ΔH relative to the lowest isomer listed (kcal/mol) |
| --- | --- |
| ClC[C@@H]1O[C@@H]1Oc1ccccc1 | 49.7 |
| O=C[C@@H](/C=C/c1ccco1)CCl | 49.4 |
| COc1ccc([C@@H]2O[C@H]2Cl)cc1 | 53.0 |
| COc1ccc(C(C)=O)cc1Cl | 25.7 |
| CC(=O)[C@@H](O)c1ccc(Cl)cc1 | 16.9 |
| O[C@@H](/C=C/Cl)Oc1ccccc1 | 38.1 |
| O=C(CCl)[C@@H](O)c1ccccc1 | 22.1 |
| CC(=O)OCc1ccc(Cl)cc1 | 8.9 |
| CC(=O)Oc1ccc(CCl)cc1 | 10.5 |
| O=C(O)CCc1ccc(Cl)cc1 | 0.0 |
| O=C(Cc1ccccc1)OCCl | 12.8 |
| C=C(CO/C=C\Cl)c1ccco1 | 68.6 |

### C10H14O3 (±0.2 kcal/mol)

| isomer | ΔH relative to the lowest isomer listed (kcal/mol) |
| --- | --- |
| CC(=O)O/C=C\[C@@H](C=O)C1CCC1 | 0.0 |
| CC(=O)O/C=C/[C@@H](C=O)C1CCC1 | 0.3 |